A relaxed molecule: calculated positions (nm); atoms in the order of the SMILES, hydrogens last

O=C(O)/C=C\[C@H]1C[C@H]1C1CCC1

{"atoms": ["O", "C", "O", "C", "C", "C", "C", "C", "C", "C", "C", "C", "H", "H", "H", "H", "H", "H", "H", "H", "H", "H", "H", "H", "H", "H"],
 "positions": [[0.1215, -0.3368, 0.1261], [0.2155, -0.2919, 0.0649], [0.317, -0.3709, 0.0227], [0.2386, -0.1523, 0.0253], [0.1568, -0.0496, 0.0539], [0.0319, -0.0529, 0.1298], [-0.0081, 0.0712, 0.2075], [-0.0853, 0.0339, 0.0856], [-0.0799, 0.1172, -0.0385], [-0.1122, 0.0511, -0.1744], [-0.1833, 0.1818, -0.2157], [-0.1955, 0.2164, -0.0657], [0.2947, -0.4601, 0.052], [0.3291, -0.1344, -0.031], [0.1877, 0.0476, 0.0172], [0.006, -0.1479, 0.1732], [0.0577, 0.1567, 0.1998], [-0.052, 0.056, 0.3049], [-0.1815, -0.013, 0.1027], [0.015, 0.1707, -0.0454], [-0.184, -0.03, -0.1608], [-0.0292, 0.0152, -0.2349], [-0.2748, 0.1741, -0.274], [-0.1145, 0.2495, -0.2661], [-0.1825, 0.32, -0.035], [-0.2887, 0.1782, -0.0241]]}